**Enthalpies of isomers (computed, isolated molecules, 298.15 K)**

C11H17N3O8S2 (±1.4 kJ/mol)

isomer	enthalpy above the lowest of these (kJ/mol)
CC(=O)N[C@]1(S(C)(=O)=O)[C@H](S)C[C@H](C(=O)NO)C[C@]1(C=O)[N+](=O)[O-]	25.3
CC(=O)N[C@]1(S(C)(=O)=O)[C@H](S)C[C@H](C(=O)NO)C[C@@]1(C=O)[N+](=O)[O-]	1.9
CC(=O)N[C@]1(S(C)(=O)=O)[C@H](S)C[C@@H](C(=O)NO)C[C@@]1(C=O)[N+](=O)[O-]	0.0

C10H11N3O (±1 kJ/mol)

isomer	enthalpy above the lowest of these (kJ/mol)
N#C[C@](N)(Cc1ccncc1)[C@@H]1CO1	1.6
N#C[C@](N)(Cc1ccncc1)[C@H]1CO1	0.0

C13H19N5O3S (±4 kJ/mol)

isomer	enthalpy above the lowest of these (kJ/mol)
CCSc1nnoc1Oc1ncc(N)cc1NOC(C)(C)C	298.0
N#C[C@H]1C[C@H](S(=O)(=O)c2nnno2)C[C@@H]1NC1CCCCC1	252.6
O=C(Nc1snc2c1CCC[C@H]2[N+](=O)[O-])NC1CCNCC1	124.4
NC(=O)NN[C@H]1CC[C@H](OC(=O)c2cccnn2)CC[C@H]1S	49.0
O=C(N[C@H]1O[C@@H]2CCCC[C@H]2S1)N[C@H]1COCc2n[nH]nc21	0.0

C7H11NO3S (±0.9 kJ/mol)

isomer	enthalpy above the lowest of these (kJ/mol)
CS(=O)(=O)[C@H]1CCC[C@@H](C#N)O1	6.0
CS(=O)(=O)[C@H]1CCC[C@H](C#N)O1	0.0

C8H13NO2 (±0.9 kJ/mol)

isomer	enthalpy above the lowest of these (kJ/mol)
C=C[C@H]1C[C@@H](N(C)C)C(=O)O1	0.3
C=C[C@H]1C[C@H](N(C)C)C(=O)O1	0.0

C15H14 (±1 kJ/mol)

isomer	enthalpy above the lowest of these (kJ/mol)
Cc1ccc(/C=C\c2ccccc2)cc1	12.7
Cc1ccc(/C=C/c2ccccc2)cc1	0.0

C8H12O4 (±0.9 kJ/mol)

isomer	enthalpy above the lowest of these (kJ/mol)
COC(=O)CO[C@H]1CO[C@@H]2C[C@@H]21	1.9
COC(=O)CO[C@H]1CO[C@H]2C[C@@H]12	0.0

C9H14O3 (±2 kJ/mol)

isomer	enthalpy above the lowest of these (kJ/mol)
COC(=O)C[C@H](C=O)C1CCC1	71.5
CC(=O)OC[C@H](C=O)C1CCC1	66.0
O=C[C@H](CCC(=O)O)C1CCC1	30.9
CC(=O)CC[C@H](C=O)CC(C)=O	0.0